## Interaction energies, computed (gas phase, molecules kept rigid in the shapes that they have in contact, zero with the same shapes far apart, from a machine-learned potential, ±0.4 kJ/mol)

### C=CC(=O)C=O and CBr, C···Br

{"distance_angstrom": 2.95, "interaction_energy_kj_per_mol": -9}
{"distance_angstrom": 3.15, "interaction_energy_kj_per_mol": -17}
{"distance_angstrom": 3.35, "interaction_energy_kj_per_mol": -19}
{"distance_angstrom": 3.55, "interaction_energy_kj_per_mol": -18}
{"distance_angstrom": 3.75, "interaction_energy_kj_per_mol": -15}
{"distance_angstrom": 4.05, "interaction_energy_kj_per_mol": -12}
{"distance_angstrom": 4.35, "interaction_energy_kj_per_mol": -9}
{"distance_angstrom": 4.85, "interaction_energy_kj_per_mol": -5}
{"distance_angstrom": 5.35, "interaction_energy_kj_per_mol": -3}
{"distance_angstrom": 6.35, "interaction_energy_kj_per_mol": -1}
{"distance_angstrom": 7.35, "interaction_energy_kj_per_mol": 0}
{"distance_angstrom": 9.35, "interaction_energy_kj_per_mol": 0}

### N#N and N#N, N···N

{"distance_angstrom": 3.02, "interaction_energy_kj_per_mol": 0}
{"distance_angstrom": 3.22, "interaction_energy_kj_per_mol": -1}
{"distance_angstrom": 3.42, "interaction_energy_kj_per_mol": -1}
{"distance_angstrom": 3.62, "interaction_energy_kj_per_mol": -1}
{"distance_angstrom": 3.82, "interaction_energy_kj_per_mol": -1}
{"distance_angstrom": 4.12, "interaction_energy_kj_per_mol": -1}
{"distance_angstrom": 4.42, "interaction_energy_kj_per_mol": 0}
{"distance_angstrom": 4.92, "interaction_energy_kj_per_mol": 0}
{"distance_angstrom": 5.42, "interaction_energy_kj_per_mol": 0}
{"distance_angstrom": 6.42, "interaction_energy_kj_per_mol": 0}
{"distance_angstrom": 7.42, "interaction_energy_kj_per_mol": 0}
{"distance_angstrom": 9.42, "interaction_energy_kj_per_mol": 0}